Conformers, calculated (gas phase, atoms numbered as in the SMILES, hydrogens last, ±0.4 kJ/mol)

NCC(=O)CCF

{"conformer": "1", "shape": "H8-N1-C2-C3 -58°; N1-C2-C3-O4 0°; C2-C3-C5-C6 -119°; C3-C5-C6-F7 66°", "relative_energy_kj_per_mol": 0.0}
{"conformer": "2", "shape": "H8-N1-C2-C3 -59°; N1-C2-C3-O4 -1°; C2-C3-C5-C6 179°; C3-C5-C6-F7 180°", "relative_energy_kj_per_mol": 0.6}
{"conformer": "3", "shape": "H8-N1-C2-C3 151°; N1-C2-C3-O4 -18°; C2-C3-C5-C6 170°; C3-C5-C6-F7 -179°", "relative_energy_kj_per_mol": 3.5}
{"conformer": "4", "shape": "H8-N1-C2-C3 -174°; N1-C2-C3-O4 -162°; C2-C3-C5-C6 -105°; C3-C5-C6-F7 62°", "relative_energy_kj_per_mol": 6.9}
{"conformer": "5", "shape": "H8-N1-C2-C3 -145°; N1-C2-C3-O4 15°; C2-C3-C5-C6 -40°; C3-C5-C6-F7 -58°", "relative_energy_kj_per_mol": 7.1}

COc1ccc(C)o1

{"conformer": "1", "shape": "C1-O2-C3-C4 0°", "relative_energy_kj_per_mol": 0.0}
{"conformer": "2", "shape": "C1-O2-C3-C4 179°", "relative_energy_kj_per_mol": 6.9}

C[Si](C)(C)O/C=C\C=O

{"conformer": "1", "shape": "C1-Si2-O5-C6 180°; Si2-O5-C6-C7 -180°; C6-C7-C8-O9 180°", "relative_energy_kj_per_mol": 0.0}
{"conformer": "2", "shape": "C1-Si2-O5-C6 -61°; Si2-O5-C6-C7 -180°; C6-C7-C8-O9 0°", "relative_energy_kj_per_mol": 13.5}
{"conformer": "3", "shape": "C1-Si2-O5-C6 47°; Si2-O5-C6-C7 167°; C6-C7-C8-O9 1°", "relative_energy_kj_per_mol": 13.6}

CS(=O)(=O)C/C=C/c1cccc(C=O)c1

{"conformer": "1", "shape": "C1-S2-C5-C6 -66°; S2-C5-C6-C7 116°; C6-C7-C8-C9 5°; C11-C12-C13-O14 179°", "relative_energy_kj_per_mol": 0.0}
{"conformer": "2", "shape": "C1-S2-C5-C6 67°; S2-C5-C6-C7 -116°; C6-C7-C8-C9 -12°; C11-C12-C13-O14 -179°", "relative_energy_kj_per_mol": 0.0}
{"conformer": "3", "shape": "C1-S2-C5-C6 65°; S2-C5-C6-C7 -117°; C6-C7-C8-C9 169°; C11-C12-C13-O14 179°", "relative_energy_kj_per_mol": 2.2}
{"conformer": "4", "shape": "C1-S2-C5-C6 -55°; S2-C5-C6-C7 -82°; C6-C7-C8-C9 -167°; C11-C12-C13-O14 179°", "relative_energy_kj_per_mol": 4.9}
{"conformer": "5", "shape": "C1-S2-C5-C6 -55°; S2-C5-C6-C7 -84°; C6-C7-C8-C9 -13°; C11-C12-C13-O14 1°", "relative_energy_kj_per_mol": 7.6}

CS(=O)(=O)C/C=C\c1cccc(C=O)c1

{"conformer": "1", "shape": "C1-S2-C5-C6 174°; S2-C5-C6-C7 112°; C6-C7-C8-C9 135°; C11-C12-C13-O14 -2°", "relative_energy_kj_per_mol": 0.0}
{"conformer": "2", "shape": "C1-S2-C5-C6 -56°; S2-C5-C6-C7 -107°; C6-C7-C8-C9 -137°; C11-C12-C13-O14 1°", "relative_energy_kj_per_mol": 1.0}
{"conformer": "3", "shape": "C1-S2-C5-C6 -176°; S2-C5-C6-C7 -113°; C6-C7-C8-C9 48°; C11-C12-C13-O14 -1°", "relative_energy_kj_per_mol": 1.8}
{"conformer": "4", "shape": "C1-S2-C5-C6 65°; S2-C5-C6-C7 -110°; C6-C7-C8-C9 -53°; C11-C12-C13-O14 180°", "relative_energy_kj_per_mol": 2.7}

Nc1ccc(C2CCC2)s1

{"conformer": "1", "shape": "H11-N1-C2-C3 139°; C4-C5-C6-C7 129°", "relative_energy_kj_per_mol": 0.0}
{"conformer": "2", "shape": "H11-N1-C2-C3 16°; C4-C5-C6-C7 -7°", "relative_energy_kj_per_mol": 2.0}
{"conformer": "3", "shape": "H11-N1-C2-C3 -137°; C4-C5-C6-C7 -56°", "relative_energy_kj_per_mol": 3.8}